A relaxed molecule, computed positions (bohr). Atoms in the order of the SMILES, hydrogens last

## C#C/C=C\c1ccccc1

Bonds of each atom but hydrogen, with their lengths:
C1: C2 2.285, H11 2.007
C2: C1 2.285, C3 2.686
C3: C2 2.686, C4 2.546, H12 2.045
C4: C3 2.546, C5 2.763, H13 2.048
C5: C4 2.763, C6 2.647, C10 2.648
C6: C5 2.647, C7 2.623, H14 2.046
C7: C6 2.623, C8 2.626, H15 2.043
C8: C7 2.626, C9 2.629, H16 2.042
C9: C8 2.629, C10 2.624, H17 2.041
C10: C5 2.648, C9 2.624, H18 2.038

Angles: C1–C2–C3 176°, C2–C3–C4 128°, C3–C4–C5 131°, C4–C5–C6 117°, C4–C5–C10 124°, C6–C5–C10 118°, C5–C6–C7 121°, C6–C7–C8 120°, C7–C8–C9 120°, C8–C9–C10 121°, C5–C10–C9 120°

C3=C4 Z: C2 and C5 on the same side

atom x y z
C1 -3.858 -0.184 5.777
C2 -3.422 1.269 4.068
C3 -3.017 3.100 2.145
C4 -1.506 2.914 0.104
C5 0.108 0.842 -0.753
C6 1.594 1.268 -2.902
C7 3.171 -0.597 -3.858
C8 3.286 -2.941 -2.680
C9 1.820 -3.395 -0.545
C10 0.246 -1.529 0.417
H11 -4.213 -1.485 7.264
H12 -4.059 4.843 2.388
H13 -1.469 4.562 -1.111
H14 1.502 3.091 -3.827
H15 4.297 -0.222 -5.521
H16 4.504 -4.405 -3.418
H17 1.900 -5.215 0.376
H18 -0.882 -1.917 2.069